## Conformers (computed, isolated molecules, atoms numbered as in the SMILES, hydrogens last, machine-learned potential, ±0.4 kJ/mol)

### CS[C@@]1([C@@H](O)c2cnco2)CCCC[C@H]1F

| conformer | shape | ΔE (kJ/mol) |
| --- | --- | --- |
| 1 | C1-S2-C3-C4 52°; S2-C3-C4-O5 54°; C3-C4-O5-H21 -36°; C3-C4-C6-C7 104°; S2 on C3 axial; C4 on C3 equatorial; F16 on C15 equatorial | 0.0 |
| 2 | C1-S2-C3-C4 39°; S2-C3-C4-O5 49°; C3-C4-O5-H21 59°; C3-C4-C6-C7 100°; S2 on C3 axial; C4 on C3 equatorial; F16 on C15 equatorial | 9.9 |
| 3 | C1-S2-C3-C4 82°; S2-C3-C4-O5 -179°; C3-C4-O5-H21 172°; C3-C4-C6-C7 -85°; S2 on C3 axial; C4 on C3 equatorial; F16 on C15 equatorial | 12.5 |
| 4 | C1-S2-C3-C4 -88°; S2-C3-C4-O5 -61°; C3-C4-O5-H21 50°; C3-C4-C6-C7 89°; S2 on C3 axial; C4 on C3 equatorial; F16 on C15 equatorial | 13.7 |
| 5 | C1-S2-C3-C4 63°; S2-C3-C4-O5 58°; C3-C4-O5-H21 -43°; C3-C4-C6-C7 -100° | 20.8 |

### CS[C@@]1([C@H](O)c2cnco2)CCCC[C@@H]1F

| conformer | shape | ΔE (kJ/mol) |
| --- | --- | --- |
| 1 | C1-S2-C3-C4 83°; S2-C3-C4-O5 57°; C3-C4-O5-H21 -52°; C3-C4-C6-C7 117°; S2 on C3 axial; C4 on C3 equatorial; F16 on C15 axial | 0.0 |
| 2 | C1-S2-C3-C4 -86°; S2-C3-C4-O5 63°; C3-C4-O5-H21 -177°; C3-C4-C6-C7 88°; S2 on C3 axial; C4 on C3 equatorial; F16 on C15 axial | 8.2 |
| 3 | C1-S2-C3-C4 -75°; S2-C3-C4-O5 -55°; C3-C4-O5-H21 49°; C3-C4-C6-C7 118°; S2 on C3 axial; C4 on C3 equatorial; F16 on C15 axial | 10.6 |
| 4 | C1-S2-C3-C4 78°; S2-C3-C4-O5 -77°; C3-C4-O5-H21 -173°; C3-C4-C6-C7 87°; S2 on C3 axial; C4 on C3 equatorial; F16 on C15 axial | 15.0 |

### CS[C@@]1([C@H](O)c2cnco2)CCCC[C@H]1F

| conformer | shape | ΔE (kJ/mol) |
| --- | --- | --- |
| 1 | C1-S2-C3-C4 -90°; S2-C3-C4-O5 -175°; C3-C4-O5-H21 -88°; C3-C4-C6-C7 -105°; S2 on C3 axial; C4 on C3 equatorial; F16 on C15 equatorial | 0.0 |
| 2 | C1-S2-C3-C4 -89°; S2-C3-C4-O5 -177°; C3-C4-O5-H21 179°; C3-C4-C6-C7 84°; S2 on C3 axial; C4 on C3 equatorial; F16 on C15 equatorial | 0.7 |
| 3 | C1-S2-C3-C4 -55°; S2-C3-C4-O5 -43°; C3-C4-O5-H21 12°; C3-C4-C6-C7 106°; S2 on C3 axial; C4 on C3 equatorial; F16 on C15 equatorial | 2.5 |
| 4 | C1-S2-C3-C4 -45°; S2-C3-C4-O5 -46°; C3-C4-O5-H21 -40°; C3-C4-C6-C7 -103°; S2 on C3 axial; C4 on C3 equatorial; F16 on C15 equatorial | 4.6 |
| 5 | C1-S2-C3-C4 74°; S2-C3-C4-O5 -62°; C3-C4-O5-H21 -47°; C3-C4-C6-C7 94°; S2 on C3 axial; C4 on C3 equatorial; F16 on C15 equatorial | 6.7 |